# Computed reaction thermochemistry (gas phase, 298.15 K, from a machine-learned potential, ±0.5 kcal/mol)

reaction: type; reaction enthalpy (kcal/mol)
CC=CCC#N + hydrogen chloride, Cl = CC(Cl)CCC#N: reverse of the loss of hydrogen chloride; -16.3
CC(C)Cl + CCC#N = CC(Cl)CCC#N + methane, C: reverse of the exchange of groups with methane; -2.9
CC(Cl)CCC(N)=O = CC(Cl)CCC#N + water, O: reverse of the addition of water to the C≡N bond; 18.1
C=CCCC#N + hydrogen chloride, Cl = CC(Cl)CCC#N: reverse of the loss of hydrogen chloride; -18.4
CC(O)CCC#N + hydrogen chloride, Cl = CC(Cl)CCC#N + water, O: reverse of the exchange of chlorine for hydroxyl; -4.6
CC(Cl)(Cl)CCC#N + hydrogen chloride, Cl = CC(Cl)CCC#N + chlorine, ClCl: reverse of the chlorination of a saturated carbon; 27.5
CC(Cl)CC(Cl)C#N + hydrogen chloride, Cl = CC(Cl)CCC#N + chlorine, ClCl: reverse of the chlorination of a saturated carbon; 23.7
CCCC#N + chloroethane, CCCl = CC(Cl)CCC#N + methane, C: reverse of the exchange of groups with methane; -5.7
CC(Cl)CCC(N)Cl + hydrogen chloride, Cl = CC(Cl)CCCN + chlorine, ClCl: reverse of the chlorination of a saturated carbon; 36.1
C=CCCCN + hydrogen chloride, Cl = CC(Cl)CCCN: reverse of the loss of hydrogen chloride; -18.6
CC=CCCN + hydrogen chloride, Cl = CC(Cl)CCCN: reverse of the loss of hydrogen chloride; -15.6
NCCCC(Cl)CCl + hydrogen chloride, Cl = CC(Cl)CCCN + chlorine, ClCl: reverse of the chlorination of a saturated carbon; 27.2
CCCCN + chloroethane, CCCl = CC(Cl)CCCN + methane, C: reverse of the exchange of groups with methane; -6.7
CC(O)CCCN + hydrogen chloride, Cl = CC(Cl)CCCN + water, O: reverse of the exchange of chlorine for hydroxyl; -3.2